## Computed geometry (gas phase, Å, at the energy minimum)

24
C7H10N4O2S
S -0.1507 -0.3298 -1.2825
N 2.3063 0.6887 -1.3245
C 2.8441 2.8096 -0.3813
N -0.3079 -0.9992 1.3076
O 0.5169 -1.5832 -1.4624
C 1.0834 0.9193 -0.8768
N -1.1744 -1.8777 2.0398
H 1.1789 3.7831 0.5916
N 0.6237 1.9703 -0.2101
C -2.3267 -1.3659 -0.0015
H -3.2462 -0.8177 0.1893
H 4.1959 1.4977 -1.4369
H -1.5771 -3.3112 0.5899
H -1.4124 0.5867 0.4480
H 0.3967 -1.6067 0.8994
H -2.9926 -2.8098 1.5250
C 1.5271 2.9193 0.0420
H -1.6980 -1.2844 2.6724
C 3.1902 1.6586 -1.0731
C -1.1155 -0.4329 0.2132
O -0.9720 0.2189 -2.3191
H 3.5662 3.5857 -0.1804
H -2.3748 -1.7595 -1.0151
C -2.0813 -2.4597 1.0452
SMILES: O=S(=O)(c1ncccn1)[C@H]1CCNN1

20
C8H7F2NO2
C -0.5571 2.3679 0.8267
H -0.7279 3.4243 0.6785
C -0.7410 1.7983 2.0808
C -0.5482 -1.6704 -1.6105
O 1.7325 -2.3507 -0.3058
C -0.1128 -0.3552 1.1989
F -1.6822 -1.0253 -1.9670
H -1.0565 2.4118 2.9124
H -0.0022 2.0193 -1.2179
C -0.1480 1.5783 -0.2412
H 0.0757 -1.4093 1.3494
H -0.7677 -2.3716 -0.8099
O 2.8017 -0.7732 -1.3479
C 0.4848 -0.6192 -1.2403
F -0.1141 -2.3605 -2.6906
C 0.0736 0.2164 -0.0595
N 1.7872 -1.3128 -0.9496
H -0.6551 -0.0071 3.2400
C -0.5166 0.4380 2.2654
H 0.6740 0.0010 -2.1119
SMILES: O=[N+]([O-])[C@H](c1ccccc1)C(F)F

25
C7H10N6O2
H -1.0311 -1.9274 1.2014
C 2.4829 -0.2139 -1.2243
O -3.4792 -0.5331 0.9288
O 4.3370 -0.9478 -2.4511
H -0.9629 1.5502 -0.9729
H -4.2080 0.7209 -0.9820
C -0.5660 1.3037 0.0073
C 0.5829 0.3463 -0.1949
H -1.9203 -0.2095 2.6685
N 1.6997 -1.6776 0.3418
C -1.0838 0.0447 2.0269
N -1.5971 0.7428 0.8559
N 2.6146 -1.3663 -0.5746
C 0.6922 -0.8462 0.5542
H -3.0232 1.9128 -0.9043
N 3.4984 0.1230 -2.0832
H -0.1666 2.2223 0.4460
N -3.2441 0.9384 -0.7925
H -0.4254 0.7361 2.5574
C -0.3215 -1.2019 1.6023
H 3.1830 0.5940 -2.9182
H 4.0833 -1.6452 -1.8213
N 1.4866 0.6764 -1.0912
H 0.1872 -1.6671 2.4457
C -2.8184 0.3244 0.3742
SMILES: NC(=O)N1CCc2nnc(NO)nc2C1

17
C7H9Br
C -0.8573 1.5526 -0.4010
H -1.0155 0.0681 -1.8688
Br -1.0521 -2.5891 -0.7172
H 0.0704 -1.6786 1.8110
C 1.3760 -0.5079 0.4599
H 1.9644 0.2413 0.9851
C 0.0540 -0.7752 1.2076
H -2.0261 -0.6571 0.4783
H 1.1846 -0.8036 -1.6900
H 1.9791 -1.4112 0.3982
H -0.1856 0.0640 1.8620
H 1.5117 0.8725 -1.2593
C 0.9826 -0.0268 -0.9555
H -1.3273 3.6134 0.4208
C -1.1061 2.6460 0.0430
C -0.5390 0.2131 -0.9009
C -1.0138 -0.8214 0.1267
SMILES: C#C[C@H]1CCC[C@@H]1Br

27
C13H10F3N
H 0.8012 -4.2966 -2.0713
H 2.5751 0.6972 0.4155
F -4.0657 2.3357 0.2739
C -0.8030 0.8994 0.7987
H 1.4448 -0.0644 -1.9690
C 0.9706 -3.3895 -1.5090
C 1.0366 -3.4291 -0.1227
F -3.4647 1.6901 2.2366
H 1.3100 -2.2929 1.6792
C -3.2148 1.5408 0.9275
C 1.1217 -2.1742 -2.1720
F -3.5244 0.2772 0.6173
C 1.6340 0.2359 0.7203
H 1.7885 2.8209 -0.1581
C 0.5199 1.2331 0.5306
H 1.7292 -0.0036 1.7808
C 0.7710 2.5228 0.0678
C 1.3372 -1.0086 -1.4497
C 1.2553 -2.2576 0.5985
C -1.4265 3.1172 0.1364
H 0.9180 -4.3678 0.3995
H 1.0695 -2.1366 -3.2510
N -0.1660 3.4528 -0.1319
H -2.1781 3.8753 -0.0339
C 1.4097 -1.0389 -0.0557
C -1.7865 1.8564 0.6023
H -1.0626 -0.0949 1.1391
SMILES: FC(F)(F)c1cncc(Cc2ccccc2)c1

17
C6H6BNO3
C 0.3074 1.6993 -0.0184
C 0.5038 -1.3843 -2.0547
C -0.7605 -2.1123 -2.2054
N -1.7557 -2.6882 -2.3208
O -0.3283 1.7787 3.0610
C 0.3851 -0.2270 -1.1248
H -0.6383 -1.3006 2.3673
H 0.3381 2.7432 0.2390
C 0.5373 1.1104 -1.2984
O 0.0778 -0.5112 0.1613
O -0.6442 -0.5535 2.9681
H 1.2603 -2.0850 -1.6994
H 0.7774 1.6071 -2.2219
C 0.0279 0.6861 0.8471
H 0.8184 -1.0232 -3.0318
H -0.5748 1.6404 3.9777
B -0.3318 0.6200 2.3543
SMILES: N#CCc1ccc(B(O)O)o1